# Conformers of CC(=O)COC(=O)/C=C\OC(F)(F)F, calculated (isolated molecules, atoms numbered as in the SMILES, hydrogens last, from a machine-learned potential, ±0.1 kcal/mol)

| conformer | shape | relative energy (kcal/mol) |
| --- | --- | --- |
| 1 | C1-C2-C4-O5 173°; C2-C4-O5-C6 -72°; C4-O5-C6-O7 -6°; O5-C6-C8-C9 178°; C8-C9-O10-C11 -179° | 0.00 |
| 2 | C1-C2-C4-O5 -173°; C2-C4-O5-C6 72°; C4-O5-C6-O7 6°; O5-C6-C8-C9 2°; C8-C9-O10-C11 179° | 0.30 |
| 3 | C1-C2-C4-O5 -172°; C2-C4-O5-C6 72°; C4-O5-C6-O7 5°; O5-C6-C8-C9 -2°; C8-C9-O10-C11 -178° | 0.31 |
| 4 | C1-C2-C4-O5 -1°; C2-C4-O5-C6 -81°; C4-O5-C6-O7 2°; O5-C6-C8-C9 -178°; C8-C9-O10-C11 -179° | 0.36 |
| 5 | C1-C2-C4-O5 9°; C2-C4-O5-C6 -175°; C4-O5-C6-O7 0°; O5-C6-C8-C9 -1°; C8-C9-O10-C11 180° | 0.69 |